## Computed vibrations (gas phase, harmonic)

### NNc1nnccc1S, C4H6N4S

Vibrational wavenumbers, cm⁻¹: 124, 132, 191, 196, 266, 286, 306, 411, 430, 502, 578, 610, 673, 756, 779, 856, 871, 943, 971, 1001, 1066, 1098, 1176, 1193, 1249, 1310, 1365, 1412, 1438, 1506, 1585, 1613, 1712, 2681, 3195, 3209, 3461, 3544, 3568
Zero-point energy: 69.0 kcal/mol
Entropy at 298.15 K (vibrations below 60 cm^-1 counted as 60): 377.7 J/(mol K)
Rotational constants (GHz): 1.654, 1.522, 0.799

### NNc1nncn1CCO[C@@H](CO)B(O)OB(O)OC(F)F, C7H15B2F2N5O6

Vibrational wavenumbers, cm⁻¹: 16, 22, 31, 39, 42, 60, 72, 84, 98, 113, 130, 146, 158, 179, 190, 207, 236, 247, 277, 277, 318, 326, 327, 367, 392, 438, 454, 494, 501, 514, 537, 543, 577, 625, 641, 655, 673, 677, 689, 700, 752, 777, 832, 856, 884, 920, 939, 967, 983, 1011, 1028, 1047, 1050, 1063, 1074, 1096, 1101, 1112, 1126, 1152, 1153, 1186, 1208, 1212, 1219, 1230, 1250, 1274, 1292, 1324, 1335, 1348, 1383, 1399, 1402, 1404, 1410, 1425, 1435, 1453, 1457, 1466, 1473, 1475, 1479, 1493, 1540, 1557, 1564, 1662, 2985, 3018, 3027, 3068, 3074, 3099, 3132, 3152, 3261, 3455, 3474, 3481, 3586, 3803, 3860
Zero-point energy: 177.0 kcal/mol
Entropy at 298.15 K (vibrations below 60 cm^-1 counted as 60): 656.9 J/(mol K)
Rotational constants (GHz): 0.318, 0.240, 0.196

### NNc1nncn1COCCO, C5H11N5O2

Vibrational wavenumbers, cm⁻¹: 42, 61, 72, 114, 151, 186, 216, 224, 246, 269, 304, 321, 355, 443, 528, 558, 651, 670, 734, 776, 809, 862, 890, 913, 967, 1003, 1035, 1045, 1073, 1113, 1136, 1165, 1197, 1227, 1237, 1258, 1276, 1303, 1325, 1360, 1386, 1403, 1421, 1455, 1472, 1509, 1511, 1516, 1527, 1570, 1611, 1704, 3018, 3027, 3034, 3068, 3082, 3123, 3261, 3455, 3530, 3554, 3863
Zero-point energy: 119.0 kcal/mol
Entropy at 298.15 K (vibrations below 60 cm^-1 counted as 60): 456.4 J/(mol K)
Rotational constants (GHz): 1.262, 0.779, 0.589

### NNc1nncnc1OC(F)(F)F, C4H4F3N5O

Vibrational wavenumbers, cm⁻¹: 42, 71, 118, 133, 163, 182, 197, 301, 314, 348, 429, 485, 489, 515, 558, 615, 631, 641, 674, 746, 800, 830, 883, 936, 969, 992, 1105, 1167, 1218, 1249, 1273, 1284, 1295, 1317, 1365, 1415, 1460, 1529, 1580, 1656, 1711, 3229, 3468, 3547, 3639
Zero-point energy: 68.0 kcal/mol
Entropy at 298.15 K (vibrations below 60 cm^-1 counted as 60): 439.1 J/(mol K)
Rotational constants (GHz): 1.357, 0.571, 0.434